# Geometry, calculated (isolated molecules, Å, at the energy minimum)

## C[C@@H](O)C[C@H]1C[C@@H](C[N+](=O)[O-])CN1, C8H16N2O3

29
C[C@@H](O)C[C@H]1C[C@@H](C[N+](=O)[O-])CN1 C8H16N2O3
C 0.43 1.99 -2.93
C 0.04 0.52 -2.81
O 1.18 -0.31 -2.86
C -0.82 0.23 -1.58
C -0.15 0.54 -0.25
C -1.03 0.29 0.98
C -0.02 0.03 2.12
C -0.39 -1.17 3.00
N -0.63 -2.39 2.17
O -1.78 -2.81 2.09
O 0.33 -2.88 1.60
C 1.34 -0.09 1.39
N 1.06 -0.27 -0.03
H -0.44 2.63 -2.91
H 1.10 2.28 -2.11
H 0.97 2.14 -3.86
H -0.55 0.25 -3.69
H 1.62 -0.24 -1.99
H -1.74 0.81 -1.64
H -1.10 -0.83 -1.59
H 0.18 1.59 -0.24
H -1.69 1.13 1.20
H -1.66 -0.58 0.80
H 0.00 0.87 2.81
H -1.32 -1.00 3.54
H 0.41 -1.42 3.68
H 1.96 -0.90 1.76
H 1.89 0.84 1.51
H 0.81 -1.25 -0.18

Rotational constants (GHz): 1.567, 0.423, 0.409

## C[C@@H](O)C[C@H]1C[C@H](C[N+](=O)[O-])CN1, C8H16N2O3

29
C[C@@H](O)C[C@H]1C[C@H](C[N+](=O)[O-])CN1 C8H16N2O3
C 0.48 -2.12 3.31
C 0.04 -1.16 2.22
O -0.52 -0.03 2.86
C 1.22 -0.78 1.33
C 0.89 0.15 0.16
C -0.14 -0.36 -0.85
C -0.80 0.91 -1.42
C -0.59 1.09 -2.91
N -1.30 0.00 -3.65
O -2.52 0.06 -3.69
O -0.62 -0.89 -4.14
C -0.15 2.06 -0.64
N 0.28 1.42 0.60
H -0.36 -2.35 3.96
H 1.26 -1.65 3.92
H 0.87 -3.04 2.89
H -0.72 -1.66 1.62
H -0.61 0.65 2.18
H 1.66 -1.69 0.92
H 1.98 -0.31 1.96
H 1.83 0.36 -0.38
H 0.33 -0.97 -1.62
H -0.89 -0.98 -0.35
H -1.87 0.90 -1.23
H 0.46 1.02 -3.19
H -1.02 2.02 -3.27
H 0.71 2.45 -1.21
H -0.84 2.88 -0.45
H 0.94 1.99 1.10

Rotational constants (GHz): 1.573, 0.361, 0.333

## NC[C@@H]1CC[C@@H]([N+](=O)[O-])[C@H](c2ccccc2)C1, C13H18N2O2

35
NC[C@@H]1CC[C@@H]([N+](=O)[O-])[C@H](c2ccccc2)C1 C13H18N2O2
N -3.66 -2.31 -1.52
C -2.68 -2.08 -0.46
C -1.77 -0.91 -0.81
C -0.97 -1.16 -2.08
C -0.06 0.02 -2.40
C 0.86 0.30 -1.23
N 1.73 1.48 -1.57
O 2.91 1.27 -1.81
O 1.19 2.58 -1.61
C 0.09 0.59 0.06
C 1.01 0.91 1.21
C 0.98 2.17 1.80
C 1.82 2.48 2.86
C 2.72 1.53 3.34
C 2.76 0.27 2.75
C 1.91 -0.03 1.69
C -0.84 -0.59 0.36
H -4.34 -1.55 -1.54
H -4.18 -3.16 -1.34
H -2.07 -2.98 -0.37
H -3.13 -1.90 0.52
H -2.41 -0.03 -0.98
H -0.36 -2.06 -1.93
H -1.64 -1.37 -2.91
H -0.66 0.91 -2.60
H 0.53 -0.18 -3.29
H 1.57 -0.52 -1.08
H -0.53 1.47 -0.14
H 0.29 2.92 1.42
H 1.79 3.47 3.31
H 3.38 1.77 4.15
H 3.46 -0.47 3.11
H 1.96 -1.02 1.24
H -0.24 -1.48 0.58
H -1.41 -0.36 1.26

Rotational constants (GHz): 0.715, 0.307, 0.244

## NC[C@@H]1CC[C@H]([N+](=O)[O-])[C@@H](c2ccccc2)C1, C13H18N2O2

35
NC[C@@H]1CC[C@H]([N+](=O)[O-])[C@@H](c2ccccc2)C1 C13H18N2O2
N 1.47 -1.41 -3.02
C 0.41 -2.02 -2.23
C 0.80 -2.08 -0.75
C -0.27 -2.79 0.08
C -1.53 -1.95 0.24
C -1.18 -0.59 0.83
N -2.44 0.21 0.95
O -2.96 0.60 -0.08
O -2.88 0.41 2.07
C -0.16 0.17 -0.01
C 0.16 1.52 0.57
C -0.09 2.68 -0.18
C 0.21 3.93 0.34
C 0.75 4.05 1.61
C 0.99 2.91 2.37
C 0.70 1.66 1.85
C 1.10 -0.70 -0.16
H 1.17 -1.28 -3.98
H 2.28 -2.02 -3.05
H 0.15 -3.04 -2.55
H -0.49 -1.42 -2.36
H 1.72 -2.67 -0.69
H 0.14 -3.00 1.07
H -0.52 -3.75 -0.37
H -2.01 -1.79 -0.73
H -2.25 -2.45 0.89
H -0.83 -0.70 1.86
H -0.60 0.32 -1.00
H -0.52 2.58 -1.17
H 0.01 4.82 -0.25
H 0.97 5.03 2.02
H 1.41 3.00 3.36
H 0.90 0.78 2.45
H 1.81 -0.17 -0.79
H 1.56 -0.83 0.82

Rotational constants (GHz): 0.649, 0.357, 0.283